Conformers (calculated, gas phase, atoms numbered as in the SMILES, hydrogens last, ±0.4 kJ/mol)

COc1nncc(Nc2ccc[nH]2)c1O[C@@H]1CC[C@H]2NCCC[C@H]21:

| conformer | shape | ΔE (kJ/mol) |
| --- | --- | --- |
| 1 | C1-O2-C3-N4 2°; C6-C7-N8-C9 17°; C7-N8-C9-C10 -113°; C7-C14-O15-C16 117°; C14-O15-C16-C17 -66°; C18 on C19 axial; C16 on C24 equatorial | 0.0 |
| 2 | C1-O2-C3-N4 0°; C6-C7-N8-C9 -20°; C7-N8-C9-C10 -75°; C7-C14-O15-C16 -126°; C14-O15-C16-C17 -128°; C18 on C19 axial; C16 on C24 equatorial | 2.4 |
| 3 | C1-O2-C3-N4 -2°; C6-C7-N8-C9 18°; C7-N8-C9-C10 77°; C7-C14-O15-C16 85°; C14-O15-C16-C17 -175°; C18 on C19 axial; C16 on C24 equatorial | 4.2 |
| 4 | C1-O2-C3-N4 1°; C6-C7-N8-C9 18°; C7-N8-C9-C10 76°; C7-C14-O15-C16 134°; C14-O15-C16-C17 -132°; C18 on C19 axial; C16 on C24 equatorial | 4.4 |
| 5 | C1-O2-C3-N4 2°; C6-C7-N8-C9 -18°; C7-N8-C9-C10 -79°; C7-C14-O15-C16 114°; C14-O15-C16-C17 -81° | 10.1 |

COc1nnccc1C(=O)O:

| conformer | shape | ΔE (kJ/mol) |
| --- | --- | --- |
| 1 | C1-O2-C3-N4 0°; C7-C8-C9-O10 0°; C8-C9-O11-H17 0° | 0.0 |
| 2 | C1-O2-C3-N4 0°; C7-C8-C9-O10 8°; C8-C9-O11-H17 179° | 8.3 |
| 3 | C1-O2-C3-N4 1°; C7-C8-C9-O10 -168°; C8-C9-O11-H17 -179° | 10.3 |